## Vibrations (computed, isolated molecules, harmonic)

### CC(C)[C@@H]1[C@H](C=O)[C@@H](S(C)(=O)=O)CC[C@H]1C(F)F, C12H20F2O3S

Harmonic vibrations (cm^-1): 29, 41, 54, 63, 73, 121, 134, 160, 175, 194, 202, 209, 212, 238, 240, 263, 270, 293, 315, 330, 363, 381, 404, 422, 469, 476, 501, 518, 531, 593, 603, 635, 706, 738, 773, 814, 835, 890, 913, 927, 944, 969, 975, 979, 990, 1017, 1034, 1038, 1082, 1094, 1104, 1111, 1130, 1157, 1164, 1175, 1175, 1202, 1232, 1251, 1263, 1272, 1308, 1324, 1326, 1346, 1352, 1355, 1360, 1382, 1388, 1395, 1401, 1404, 1412, 1419, 1429, 1436, 1443, 1462, 1463, 1493, 1494, 1506, 1511, 1514, 1525, 1759, 3013, 3017, 3029, 3031, 3042, 3045, 3051, 3051, 3060, 3063, 3067, 3076, 3097, 3102, 3110, 3113, 3121, 3132, 3169, 3179
Zero-point energy: 833 kJ/mol
Entropy at 298.15 K (vibrations below 60 cm^-1 counted as 60): 586.9 J/(mol K)
Rotational constants (GHz): 0.518, 0.289, 0.258

### CC(C)[C@@H]1[C@H](C=O)[C@H](S(C)(=O)=O)CC[C@@H]1C(F)F, C12H20F2O3S

Harmonic vibrations (cm^-1): 41, 45, 65, 74, 100, 113, 120, 145, 166, 196, 207, 223, 230, 248, 255, 282, 291, 304, 323, 345, 353, 366, 396, 408, 442, 461, 502, 517, 533, 569, 583, 631, 699, 765, 787, 810, 878, 886, 936, 938, 955, 971, 976, 982, 986, 1004, 1010, 1018, 1078, 1100, 1115, 1130, 1135, 1148, 1162, 1176, 1192, 1200, 1211, 1238, 1265, 1290, 1300, 1314, 1338, 1347, 1354, 1358, 1362, 1369, 1374, 1387, 1393, 1400, 1406, 1408, 1425, 1440, 1461, 1462, 1470, 1492, 1501, 1510, 1512, 1514, 1533, 1762, 2974, 2990, 3022, 3027, 3041, 3043, 3056, 3060, 3069, 3072, 3088, 3099, 3106, 3107, 3108, 3115, 3129, 3136, 3163, 3170
Zero-point energy: 833 kJ/mol
Entropy at 298.15 K (vibrations below 60 cm^-1 counted as 60): 582.4 J/(mol K)
Rotational constants (GHz): 0.568, 0.285, 0.236

### CCc1ccccc1[N+](=O)[O-], C8H9NO2

Harmonic vibrations (cm^-1): 54, 112, 116, 171, 217, 255, 302, 357, 397, 433, 516, 561, 584, 672, 714, 761, 790, 798, 802, 870, 891, 977, 989, 1007, 1050, 1081, 1094, 1121, 1174, 1178, 1228, 1269, 1326, 1345, 1361, 1392, 1411, 1482, 1497, 1505, 1515, 1524, 1584, 1626, 1662, 3044, 3054, 3112, 3128, 3143, 3178, 3198, 3212, 3228
Zero-point energy: 419 kJ/mol
Entropy at 298.15 K (vibrations below 60 cm^-1 counted as 60): 404.3 J/(mol K)
Rotational constants (GHz): 1.399, 1.197, 0.688

### OCSSCCF, C3H7FOS2

Harmonic vibrations (cm^-1): 47, 71, 132, 148, 223, 244, 278, 409, 456, 537, 552, 674, 684, 823, 920, 975, 1025, 1088, 1100, 1213, 1215, 1264, 1316, 1329, 1418, 1429, 1457, 1474, 1514, 3048, 3059, 3068, 3120, 3120, 3133, 3780
Zero-point energy: 277 kJ/mol
Entropy at 298.15 K (vibrations below 60 cm^-1 counted as 60): 391.6 J/(mol K)
Rotational constants (GHz): 2.307, 1.413, 0.971